Distorted molecules: computed positions (bohr) and forces (hartree/bohr, ±0.00018); atoms in the order of the SMILES, hydrogens last

N[C@@H](OC(F)(F)F)C(=O)NCBr

Energy above the relaxed shape: 0.1384 hartree

atom x y z Fx Fy Fz
N1 2.160 -1.662 1.795 -0.0462 0.0064 -0.0299
C2 1.397 -0.020 -0.238 -0.0342 -0.0077 0.0072
O3 1.723 -1.017 -2.826 -0.1105 -0.0349 0.0779
C4 3.477 -0.467 -4.223 0.1167 0.1223 0.1518
F5 5.946 -0.987 -2.653 -0.0232 0.0034 -0.0160
F6 3.809 2.129 -4.351 -0.0074 -0.0267 -0.0328
F7 3.757 -1.798 -5.975 0.0101 -0.0648 -0.1453
C8 -1.458 0.874 0.177 0.0419 -0.0173 -0.2402
O9 -2.686 1.333 -1.966 0.0371 -0.0103 0.1067
N10 -2.113 0.812 2.412 -0.1412 0.0319 0.0603
C11 -4.940 1.185 2.836 0.0096 0.0574 0.0837
Br12 -6.984 -1.727 2.991 -0.0010 -0.0191 -0.0035
H13 1.272 -3.287 1.341 0.0078 -0.0147 0.0115
H14 3.989 -1.806 1.666 0.0371 -0.0129 0.0009
H15 2.468 1.558 -0.008 0.0336 0.0480 -0.0070
H16 -1.014 0.155 3.698 0.0270 -0.0185 0.0368
H17 -6.041 2.545 1.657 0.0313 -0.0137 -0.0039
H18 -5.171 2.150 4.984 0.0115 -0.0288 -0.0582

Bond to hydrogen, length, relaxed length, force on H away from its neighbour:
N1–H13 1.907 1.914 0.0062
N1–H14 1.839 1.908 0.0378
C2–H15 1.921 2.061 0.0573
N10–H16 1.815 1.903 0.0491
C11–H17 2.110 2.045 -0.0230
C11–H18 2.366 2.044 -0.0657

C=C[C@@H](F)N/C=C/Cc1ccccc1

Energy above the relaxed shape: 0.0611 hartree

atom x y z Fx Fy Fz
C1 7.428 0.635 -6.905 0.0044 -0.0167 0.0225
C2 7.237 -0.778 -4.787 0.0294 -0.0206 -0.0218
C3 5.805 -0.104 -2.535 0.0125 0.0535 0.0359
F4 4.757 2.475 -2.926 0.0061 -0.0224 0.0023
N5 3.973 -1.795 -1.909 -0.0377 -0.0356 -0.0818
C6 2.638 -1.535 0.263 -0.1255 -0.0392 0.0035
C7 0.037 -2.283 0.597 0.1134 0.0164 -0.0466
C8 -1.285 -2.132 2.904 -0.0097 -0.0314 0.0666
C9 -3.536 -0.452 2.828 0.0815 0.0145 -0.0227
C10 -5.680 -1.151 3.789 -0.1263 -0.0005 0.0485
C11 -7.829 0.601 3.782 0.0502 -0.0154 -0.0150
C12 -7.577 3.000 2.716 -0.0146 -0.0202 0.0086
C13 -5.257 3.690 1.690 0.0153 -0.0238 0.0149
C14 -3.195 1.943 1.861 -0.0285 0.0674 -0.0327
H15 6.498 2.461 -6.910 0.0023 -0.0034 -0.0077
H16 8.624 -0.070 -8.432 -0.0080 0.0080 0.0030
H17 8.288 -2.626 -4.532 -0.0141 0.0237 -0.0091
H18 6.954 0.173 -0.769 -0.0017 0.0008 -0.0203
H19 2.915 -2.334 -3.651 0.0246 0.0125 0.0584
H20 3.518 -0.859 1.859 0.0267 0.0183 0.0296
H21 -0.928 -3.112 -0.932 -0.0089 -0.0060 -0.0229
H22 0.020 -1.466 4.370 -0.0023 0.0022 0.0015
H23 -1.904 -4.085 3.652 0.0072 0.0255 -0.0140
H24 -6.011 -2.953 4.819 0.0079 0.0118 -0.0148
H25 -9.565 -0.085 4.461 -0.0198 -0.0030 0.0103
H26 -9.264 4.181 2.708 0.0084 0.0024 -0.0032
H27 -5.079 5.553 0.894 0.0073 0.0009 -0.0031
H28 -1.505 2.745 0.951 -0.0001 -0.0197 0.0101

Bond to hydrogen, length, relaxed length, force on H away from its neighbour:
C1–H15 2.049 2.040 -0.0041
C1–H16 2.064 2.041 -0.0096
C2–H17 2.141 2.046 -0.0285
C3–H18 2.125 2.063 -0.0177
N5–H19 2.108 1.908 -0.0638
C6–H20 1.944 2.048 0.0428
C7–H21 1.989 2.051 0.0244
C8–H22 2.073 2.067 0.0003
C8–H23 2.181 2.064 -0.0297
C10–H24 2.102 2.046 -0.0186
C11–H25 1.986 2.043 0.0219
C12–H26 2.059 2.043 -0.0055
C13–H27 2.034 2.043 0.0027
C14–H28 2.080 2.046 -0.0121